Acidities, computed (gas phase, 298.15 K, ±2 kJ/mol):

**CC(=O)Oc1ncccc1N(C)C**

ion formed	atom	deprotonation enthalpy (kJ/mol)
[CH2-]C(=O)Oc1ncccc1N(C)C	C	1524.2

**CC(=O)Oc1ncccc1O**

ion formed	atom	deprotonation enthalpy (kJ/mol)
CC(=O)Oc1ncccc1[O-]	O	1407.8
[CH2-]C(=O)Oc1ncccc1O	C	1462.2

**CC(=O)Oc1ncccc1S(C)(=O)=O**

ion formed	atom	deprotonation enthalpy (kJ/mol)
[CH2-]C(=O)Oc1ncccc1S(C)(=O)=O	C	1475.5
[CH2-]S(=O)(=O)c1cccnc1OC(C)=O	C	1490.9

**CC(=O)c1cccnc1-c1ccccc1**

ion formed	atom	deprotonation enthalpy (kJ/mol)
[CH2-]C(=O)c1cccnc1-c1ccccc1	C	1492.8

**CC(=O)c1cccnc1Br**

ion formed	atom	deprotonation enthalpy (kJ/mol)
[CH2-]C(=O)c1cccnc1Br	C	1486.3

**CC(=O)c1cccnc1C#N**

ion formed	atom	deprotonation enthalpy (kJ/mol)
[CH2-]C(=O)c1cccnc1C#N	C	1465.1